Calculated torsional profiles of C=C(C)OC(C)=O (isolated molecules, the rest relaxed at each angle, atoms numbered as in the SMILES, hydrogens last, ±0.1 kcal/mol)

C1-C2-O4-C5 angle (degrees),energy (kcal/mol)
0,1.1
30,1.2
60,1.3
90,0.5
120,0.0
150,1.3
180,2.8
210,1.3
240,0.0
270,0.5
300,1.3
330,1.2